Electron affinities of radicals (calculated, isolated molecules, 298.15 K, machine-learned potential, ±0.5 kcal/mol)

radical: anion, electron affinity (kcal/mol)
COC(=O)C1CC([NH])CCN(C)C1: COC(=O)C1CC([NH-])CCN(C)C1, 24.6
COC(=O)[C]1CC(N)CCN(C)C1: COC(=O)[C-]1CC(N)CCN(C)C1, 38.2
[C]#CC(C)CCN(C)C: [C-]#CC(C)CCN(C)C, 68.9
CCC(=O)C=C([O])C(F)(F)F: CCC(=O)C=C([O-])C(F)(F)F, 81.2